## Acidities of CCc1cc(N=Cc2ccnc(N)c2)cnc1C=NO, calculated (isolated molecules, 298.15 K, ±0.03 eV)

ion formed	atom	deprotonation enthalpy (eV)
CCc1cc(N=Cc2ccnc(N)c2)cnc1C=N[O-]	O	14.961
CCc1cc(N=Cc2ccnc([NH-])c2)cnc1C=NO	N	15.167